Calculated conformers (gas phase, atoms numbered as in the SMILES, hydrogens last, ±0.4 kJ/mol)

CNc1c([C@](F)(S)Oc2ccc(NC(=O)CN)nc2)csc1SC:

conformer	shape	ΔE (kJ/mol)
1	C1-N2-C3-C4 142°; C3-C4-C5-F6 -167°; C4-C5-S7-H29 -171°; C4-C5-O8-C9 -42°; C5-O8-C9-C10 -39°; hydrogen bond N13-H···N17 2.14 Å	0.00
2	C1-N2-C3-C4 -163°; C3-C4-C5-F6 51°; C4-C5-S7-H29 42°; C4-C5-O8-C9 167°; C5-O8-C9-C10 68°; hydrogen bond N13-H···N17 2.14 Å	2.32
3	C1-N2-C3-C4 -160°; C3-C4-C5-F6 46°; C4-C5-S7-H29 44°; C4-C5-O8-C9 -59°; C5-O8-C9-C10 -14°; hydrogen bond N13-H···N17 2.14 Å	8.75
4	C1-N2-C3-C4 70°; C3-C4-C5-F6 168°; C4-C5-S7-H29 -37°; C4-C5-O8-C9 173°; C5-O8-C9-C10 31°	9.76
5	C1-N2-C3-C4 120°; C3-C4-C5-F6 -56°; C4-C5-S7-H29 62°; C4-C5-O8-C9 172°; C5-O8-C9-C10 -116°	23.51

CN(C)[C@]1(C)C[C@H](CO)[C@](C)(NN)S[C@@H]1C#N:

conformer	shape	ΔE (kJ/mol)
1	C1-N2-C4-C5 -53°; C6-C7-C8-O9 64°; C7-C8-O9-H32 74°; C7-C10-N12-N13 -176°; C10-N12-N13-H37 39°; N2 on C4 equatorial; C5 on C4 axial; C8 on C7 equatorial; C11 on C10 equatorial; N12 on C10 axial; C16 on C15 axial	0.00
2	C1-N2-C4-C5 -74°; C6-C7-C8-O9 -86°; C7-C8-O9-H32 50°; C7-C10-N12-N13 65°; C10-N12-N13-H37 -104°; N2 on C4 axial; C5 on C4 equatorial; C8 on C7 axial; C11 on C10 axial; N12 on C10 equatorial; C16 on C15 equatorial; hydrogen bond O9-H···N2 1.85 Å; hydrogen bond N12-H···O9 2.21 Å	9.67
3	C1-N2-C4-C5 51°; C6-C7-C8-O9 -77°; C7-C8-O9-H32 39°; C7-C10-N12-N13 -87°; C10-N12-N13-H37 62°; N2 on C4 axial; C5 on C4 equatorial; C8 on C7 axial; C11 on C10 axial; N12 on C10 equatorial; C16 on C15 equatorial; hydrogen bond O9-H···N2 1.80 Å; hydrogen bond N13-H···O9 2.07 Å	14.20
4	C1-N2-C4-C5 75°; C6-C7-C8-O9 -53°; C7-C8-O9-H32 -62°; C7-C10-N12-N13 50°; C10-N12-N13-H37 -117°; N2 on C4 equatorial; C5 on C4 axial; C8 on C7 equatorial; C11 on C10 equatorial; N12 on C10 axial; C16 on C15 axial	14.44
5	C1-N2-C4-C5 158°; C6-C7-C8-O9 -43°; C7-C8-O9-H32 -41°; C7-C10-N12-N13 -59°; C10-N12-N13-H37 -72°; N2 on C4 equatorial; C5 on C4 axial; C8 on C7 equatorial; C11 on C10 equatorial; N12 on C10 axial; C16 on C15 axial	15.27

C(=N/[C@H]1CCN1)/c1ccccc1:

conformer	shape	ΔE (kJ/mol)
1	C1-N2-C3-C4 103°; N2-C1-C7-C8 150°	0.00
2	C1-N2-C3-C4 165°; N2-C1-C7-C8 -150°	1.55
3	C1-N2-C3-C4 165°; N2-C1-C7-C8 32°	4.28
4	C1-N2-C3-C4 -143°; N2-C1-C7-C8 137°	5.28
5	C1-N2-C3-C4 106°; N2-C1-C7-C8 -40°	8.72

N#Cc1ccc(CCC(N)=O)cc1:

conformer	shape	ΔE (kJ/mol)
1	C5-C6-C7-C8 89°; C6-C7-C8-C9 69°; C7-C8-C9-N10 -143°; C8-C9-N10-H20 4°	0.00
2	C5-C6-C7-C8 90°; C6-C7-C8-C9 -177°; C7-C8-C9-N10 -164°; C8-C9-N10-H20 -175°	5.26
3	C5-C6-C7-C8 96°; C6-C7-C8-C9 -59°; C7-C8-C9-N10 -72°; C8-C9-N10-H20 -173°	11.87